**Effects of one substituent (computed, isolated molecules, 298.15 K, machine-learned potential, ±2 kJ/mol)**

Addition of hydrogen cyanide to the carbonyl group with C#N:

substituent: molecule; product; reaction enthalpy (kJ/mol)
- cyano: N#Cc1cccc(C(=O)CS)c1; N#Cc1cccc(C(O)(C#N)CS)c1; -46.0
- acetoxy: CC(=O)Oc1cccc(C(=O)CS)c1; CC(=O)Oc1cccc(C(O)(C#N)CS)c1; -46.8
- acetamido: CC(=O)Nc1cccc(C(=O)CS)c1; CC(=O)Nc1cccc(C(O)(C#N)CS)c1; -44.9
- trifluoromethyl: O=C(CS)c1cccc(C(F)(F)F)c1; N#CC(O)(CS)c1cccc(C(F)(F)F)c1; -45.8
- methoxy: COc1cccc(C(=O)CS)c1; COc1cccc(C(O)(C#N)CS)c1; -45.2
- hydroxy: O=C(CS)c1cccc(O)c1; N#CC(O)(CS)c1cccc(O)c1; -45.5
- methylthio: CSc1cccc(C(=O)CS)c1; CSc1cccc(C(O)(C#N)CS)c1; -45.7
- bromo: O=C(CS)c1cccc(Br)c1; N#CC(O)(CS)c1cccc(Br)c1; -46.5

Bond dissociation enthalpy:

substituent: molecule; product; bond dissociation enthalpy (kJ/mol)
- trifluoromethyl: Nc1cccc(OCC(F)(F)F)c1; Nc1c[c]cc(OCC(F)(F)F)c1 + [H]; 471.2
- methoxycarbonyl: COC(=O)COc1cccc(N)c1; COC(=O)COc1c[c]cc(N)c1 + [H]; 470.9
- acetoxy: CC(=O)OCOc1cccc(N)c1; CC(=O)OCOc1c[c]cc(N)c1 + [H]; 470.5
- phenyl: Nc1cccc(OCc2ccccc2)c1; Nc1c[c]cc(OCc2ccccc2)c1 + [H]; 470.0
- dimethylamino: CN(C)COc1cccc(N)c1; CN(C)COc1c[c]cc(N)c1 + [H]; 469.7
- benzyl: Nc1cccc(OCCc2ccccc2)c1; Nc1c[c]cc(OCCc2ccccc2)c1 + [H]; 469.8
- carboxy: Nc1cccc(OCC(=O)O)c1; Nc1c[c]cc(OCC(=O)O)c1 + [H]; 471.3
- methylsulfonyl: CS(=O)(=O)COc1cccc(N)c1; CS(=O)(=O)COc1c[c]cc(N)c1 + [H]; 471.6

- dihydroxyboryl: O=C(O)CNB(O)O; [O]C(=O)CNB(O)O + [H]; 467.4
- difluoromethyl: O=C(O)CNC(F)F; [O]C(=O)CNC(F)F + [H]; 466.3
- formyl: O=CNCC(=O)O; [O]C(=O)CNC=O + [H]; 469.0
- acetyl: CC(=O)NCC(=O)O; CC(=O)NCC([O])=O + [H]; 466.9
- methoxycarbonyl: COC(=O)NCC(=O)O; COC(=O)NCC([O])=O + [H]; 464.7
- methylsulfinyl: CS(=O)NCC(=O)O; CS(=O)NCC([O])=O + [H]; 465.7
- phenoxy: O=C(O)CNOc1ccccc1; [O]C(=O)CNOc1ccccc1 + [H]; 464.0
- chloro: O=C(O)CNCl; [O]C(=O)CNCl + [H]; 465.6